# Bond dissociation enthalpy by substituent, calculated (isolated molecules, 298.15 K, machine-learned potential, ±0.02 eV)

substituent	molecule	product	bond dissociation enthalpy (eV)
cyano	CC(=O)NCOCOCC#N	CC(=O)NC[O] + [CH2]OCC#N	3.927
chloromethyl	CC(=O)NCOCOCCCl	CC(=O)NC[O] + [CH2]OCCCl	3.893
nitro	CC(=O)NCOCOC[N+](=O)[O-]	CC(=O)NC[O] + [CH2]OC[N+](=O)[O-]	4.030
amino	CC(=O)NCOCOCN	CC(=O)NC[O] + [CH2]OCN	3.887
allyl	C=CCCOCOCNC(C)=O	[CH2]OCCC=C + CC(=O)NC[O]	3.856
H	COCOCNC(C)=O	[CH2]OC + CC(=O)NC[O]	3.864

substituent	molecule	product	bond dissociation enthalpy (eV)
H	COCOCNC(C)=O	COC[O] + [CH2]NC(C)=O	3.547
cyano	CC(=O)NCOCOCC#N	[CH2]NC(C)=O + N#CCOC[O]	3.552
nitro	CC(=O)NCOCOC[N+](=O)[O-]	[CH2]NC(C)=O + [O]COC[N+](=O)[O-]	3.599
allyl	C=CCCOCOCNC(C)=O	C=CCCOC[O] + [CH2]NC(C)=O	3.539
amino	CC(=O)NCOCOCN	[CH2]NC(C)=O + NCOC[O]	3.588
chloromethyl	CC(=O)NCOCOCCCl	[CH2]NC(C)=O + [O]COCCCl	3.575

substituent	molecule	product	bond dissociation enthalpy (eV)
carbamoyl	NC(=O)PCC(=O)O	NC(=O)P[CH]C(=O)O + [H]	3.857
methoxy	COPCC(=O)O	COP[CH]C(=O)O + [H]	4.010
nitro	O=C(O)CP[N+](=O)[O-]	O=C(O)[CH]P[N+](=O)[O-] + [H]	4.076
H	O=C(O)CP	O=C(O)[CH]P + [H]	3.977
cyclobutyl	O=C(O)CPC1CCC1	O=C(O)[CH]PC1CCC1 + [H]	3.917
acetamido	CC(=O)NPCC(=O)O	CC(=O)NP[CH]C(=O)O + [H]	4.018